Relaxed molecules: calculated positions (Å); atoms in the order of the SMILES, hydrogens last

| atom | x (Å) | y (Å) | z (Å) |
| --- | --- | --- | --- |
| C1 | -0.818 | -0.662 | -5.193 |
| C2 | -0.504 | -0.414 | -3.746 |
| C3 | 0.600 | 0.350 | -3.369 |
| C4 | 0.869 | 0.615 | -2.033 |
| C5 | 0.046 | 0.107 | -1.025 |
| C6 | 0.345 | 0.380 | 0.384 |
| C7 | 1.556 | 0.671 | 0.958 |
| C8 | 1.469 | 0.893 | 2.357 |
| C9 | 0.196 | 0.774 | 2.839 |
| C10 | -0.269 | 0.899 | 4.259 |
| C11 | -0.436 | -0.463 | 4.887 |
| O12 | -1.471 | -1.067 | 4.973 |
| O13 | 0.740 | -0.954 | 5.329 |
| S14 | -0.904 | 0.385 | 1.574 |
| C15 | -1.057 | -0.665 | -1.399 |
| C16 | -1.325 | -0.917 | -2.737 |
| H17 | -1.253 | -1.649 | -5.337 |
| H18 | -1.534 | 0.072 | -5.564 |
| H19 | 0.078 | -0.590 | -5.807 |
| H20 | 1.253 | 0.754 | -4.132 |
| H21 | 1.716 | 1.234 | -1.770 |
| H22 | 2.478 | 0.703 | 0.399 |
| H23 | 2.314 | 1.122 | 2.989 |
| H24 | -1.230 | 1.405 | 4.313 |
| H25 | 0.470 | 1.466 | 4.821 |
| H26 | 0.554 | -1.838 | 5.669 |
| H27 | -1.698 | -1.089 | -0.637 |
| H28 | -2.183 | -1.522 | -3.002 |

Bonds of each atom but hydrogen, with their lengths:
C1: C2 1.501, H17 1.088, H18 1.090, H19 1.089
C2: C1 1.501, C3 1.395, C16 1.395
C3: C2 1.395, C4 1.388, H20 1.082
C4: C3 1.388, C5 1.397, H21 1.082
C5: C4 1.397, C6 1.466, C15 1.397
C6: C5 1.466, C7 1.371, S14 1.725
C7: C6 1.371, C8 1.419, H22 1.079
C8: C7 1.419, C9 1.366, H23 1.080
C9: C8 1.366, C10 1.499, S14 1.721
C10: C9 1.499, C11 1.509, H24 1.087, H25 1.088
C11: C10 1.509, O12 1.201, O13 1.349
O12: C11 1.201
O13: C11 1.349, H26 0.965
S14: C6 1.725, C9 1.721
C15: C5 1.397, C16 1.388, H27 1.082
C16: C2 1.395, C15 1.388, H28 1.083

Double bond: C11=O12
Aromatic bonds: C2:C3, C2:C16, C3:C4, C4:C5, C5:C15, C6:C7, C6:S14, C7:C8, C8:C9, C9:S14, C15:C16

SMILES: Cc1ccc(-c2ccc(CC(=O)O)s2)cc1

---

| atom | x (Å) | y (Å) | z (Å) |
| --- | --- | --- | --- |
| C1 | 3.062 | -0.086 | -2.486 |
| C2 | 2.260 | -0.968 | -1.523 |
| C3 | 3.135 | -2.146 | -1.084 |
| C4 | 1.020 | -1.495 | -2.234 |
| C5 | 1.924 | -0.151 | -0.306 |
| C6 | 0.704 | 0.132 | 0.175 |
| C7 | 0.512 | 0.938 | 1.366 |
| C8 | -0.671 | 1.278 | 1.918 |
| C9 | -1.977 | 0.900 | 1.421 |
| C10 | -3.093 | 1.287 | 2.039 |
| O11 | -4.324 | 0.903 | 1.531 |
| C12 | -5.397 | 1.350 | 2.209 |
| F13 | -6.477 | 0.894 | 1.609 |
| F14 | -5.403 | 0.933 | 3.477 |
| F15 | -5.455 | 2.683 | 2.241 |
| H16 | 3.388 | -0.668 | -3.349 |
| H17 | 3.949 | 0.320 | -1.997 |
| H18 | 2.458 | 0.749 | -2.841 |
| H19 | 3.462 | -2.720 | -1.951 |
| H20 | 2.586 | -2.810 | -0.417 |
| H21 | 4.024 | -1.795 | -0.556 |
| H22 | 0.382 | -0.679 | -2.577 |
| H23 | 1.315 | -2.080 | -3.106 |
| H24 | 0.433 | -2.140 | -1.579 |
| H25 | 2.785 | 0.247 | 0.228 |
| H26 | -0.172 | -0.249 | -0.334 |
| H27 | 1.415 | 1.295 | 1.846 |
| H28 | -0.658 | 1.890 | 2.813 |
| H29 | -2.068 | 0.294 | 0.530 |
| H30 | -3.117 | 1.892 | 2.934 |

Bonds of each atom but hydrogen, with their lengths:
C1: C2 1.532, H16 1.091, H17 1.091, H18 1.090
C2: C1 1.532, C3 1.532, C4 1.523, C5 1.504
C3: C2 1.532, H19 1.090, H20 1.090, H21 1.092
C4: C2 1.523, H22 1.091, H23 1.091, H24 1.091
C5: C2 1.504, C6 1.342, H25 1.089
C6: C5 1.342, C7 1.451, H26 1.082
C7: C6 1.451, C8 1.349, H27 1.083
C8: C7 1.349, C9 1.448, H28 1.084
C9: C8 1.448, C10 1.333, H29 1.081
C10: C9 1.333, O11 1.386, H30 1.081
O11: C10 1.386, C12 1.346
C12: O11 1.346, F13 1.317, F14 1.335, F15 1.335
F13: C12 1.317
F14: C12 1.335
F15: C12 1.335

Double bonds: C5=C6, C7=C8, C9=C10

SMILES: CC(C)(C)/C=C/C=C\C=C\OC(F)(F)F